## Computed tautomeric equilibria (isolated molecules, 298.15 K, ±2 kJ/mol)

tautomer A: tautomer B; ΔH (A to B) (kJ/mol); ΔG (A to B) (kJ/mol); B at equilibrium (%)
CSc1cnc(NC(C)=O)nc1: CSc1cnc(=NC(C)=O)[nH]c1; 44.4; 43.2; <1
CSc1cnc(NC(C)=O)nc1: C=C(O)Nc1ncc(SC)cn1; 69.7; 70.4; <1
CSc1cnc(NC(C)=O)nc1: C=C(O)N=c1ncc(SC)c[nH]1; 146.1; 146.8; <1
CSc1cnc(NC(C)=O)nc1: CSc1cnc(N=C(C)O)nc1; 31.0; 30.6; <1